Calculated proton affinities of CN(C)C(N)C(=O)NCc1ccccc1 (gas phase, 298.15 K, ±0.6 kcal/mol):

| ion formed | atom | proton affinity (kcal/mol) |
| --- | --- | --- |
| C[NH+](C)C(N)C(=O)NCc1ccccc1 | N | 233.9 |
| CN(C)C([NH3+])C(=O)NCc1ccccc1 | N | 226.7 |
| CN(C)C(N)C(=[OH+])NCc1ccccc1 | O | 225.5 |